Conformers of CC[C@H]1C[C@H]2[C@@H](/C=N\c3nnsc3Br)OCC[C@H]2S[C@H]1C(N)=O (calculated, isolated molecules, atoms numbered as in the SMILES, hydrogens last, ±0.1 kcal/mol)

conformer	shape	relative energy (kcal/mol)
1	C1-C2-C3-C4 -179°; C5-C6-C7-N8 -55°; C7-N8-C9-N10 -57°; S19-C20-C21-N22 -55°; C20-C21-N22-H41 173°; C2 on C3 equatorial; C6 on C5 equatorial; C17 on C18 axial; C21 on C20 axial; C4 on C5 axial; C7 on C6 equatorial; S19 on C18 equatorial	0.00
2	C1-C2-C3-C4 74°; C5-C6-C7-N8 -60°; C7-N8-C9-N10 -51°; S19-C20-C21-N22 -53°; C20-C21-N22-H41 173°; C2 on C3 equatorial; C6 on C5 equatorial; C17 on C18 axial; C21 on C20 axial; C4 on C5 axial; C7 on C6 equatorial; S19 on C18 equatorial	0.26
3	C1-C2-C3-C4 -179°; C5-C6-C7-N8 -62°; C7-N8-C9-N10 106°; S19-C20-C21-N22 -61°; C20-C21-N22-H41 171°; C2 on C3 equatorial; C6 on C5 equatorial; C17 on C18 axial; C21 on C20 axial; C4 on C5 axial; C7 on C6 equatorial; S19 on C18 equatorial	1.49